**Interaction energies (calculated, isolated molecules, molecules kept rigid in the shapes that they have in contact, zero with the same shapes far apart, ±0.4 kJ/mol)**

CCC(Cl)=C=O and acetaldehyde (CC=O), C···O

| distance (Å) | interaction energy (kJ/mol) |
| --- | --- |
| 2.72 | -12.5 |
| 2.92 | -18.5 |
| 3.12 | -19.9 |
| 3.32 | -19.1 |
| 3.52 | -17.3 |
| 3.82 | -14.2 |
| 4.12 | -11.3 |
| 4.62 | -7.7 |
| 5.12 | -5.2 |
| 6.12 | -2.5 |
| 7.12 | -1.4 |
| 9.12 | -0.5 |

C=C/C=C/Cl and acetamide (CC(N)=O), C···O

| distance (Å) | interaction energy (kJ/mol) |
| --- | --- |
| 2.88 | -14.8 |
| 3.08 | -22.0 |
| 3.28 | -23.7 |
| 3.48 | -22.7 |
| 3.68 | -20.5 |
| 3.98 | -16.6 |
| 4.28 | -13.0 |
| 4.78 | -8.4 |
| 5.28 | -5.4 |
| 6.28 | -2.3 |
| 7.28 | -1.1 |
| 9.28 | -0.4 |